Isomers, computed (gas phase, 298.15 K):

C6H10FNO2 (±0.02 eV)

isomer: relative enthalpy (eV)
- O=[N+]([O-])[C@H]1CCC[C@H](F)C1: 0.000
- O=[N+]([O-])[C@@H]1CC[C@H](F)CC1: 0.007
- O=[N+]([O-])[C@H]1CCCC[C@@H]1F: 0.064

C12H20ClNO (±0.011 eV)

- CC(C)[C@]12C[C@H]3NC[C@@]3(Cl)[C@H]1CCCO2: 0.000
- CC(C)[C@]12C[C@H]3NC[C@@]3(Cl)[C@@H]1CCCO2: 0.364
- CC(C)[C@]12C[C@H]3NC[C@]3(Cl)[C@H]1CCCO2: 1.235
- CC(C)[C@]12C[C@H]3NC[C@]3(Cl)[C@@H]1CCCO2: 2.249

C6H9NO (±0.016 eV)

- CC=C=CCC(N)=O: 0.000
- C#CCC/C(C)=N/O: 2.083

C4H5BrS (±0.013 eV)

- C=C(Br)/C=C/S: 0.000
- S/C=C/C=C\Br: 0.007
- SC1=C[C@H](Br)C1: 0.320
- S[C@H]1C=C(Br)C1: 0.456
- C#CCSCBr: 0.863
- CSCC#CBr: 1.159

C10H17NO (±0.02 eV)

- CC(C)[C@H]1C=CCC[C@@H]1C(N)=O: 0.000
- C1C[C@H]2CCO[C@]23CNC[C@@H]3C1: 0.719

C5H4F3NO2 (±0.009 eV)

- N#C/C=C(\O)COC(F)(F)F: 0.000
- N#C/C=C(/O)COC(F)(F)F: 0.085